Computed geometry (isolated molecules, Å, at the energy minimum)

O=C(OCCc1ccccc1)[C@@H](O)Cl, C10H11ClO3:

25
C10H11ClO3
O 2.474 1.103 1.082
C 1.707 1.295 1.993
O 0.562 0.667 2.201
C 0.157 -0.253 1.162
C -0.488 0.497 0.009
C -0.935 -0.473 -1.049
C -2.243 -0.953 -1.072
C -2.643 -1.880 -2.029
C -1.734 -2.341 -2.974
C -0.425 -1.871 -2.957
C -0.029 -0.944 -2.000
C 1.990 2.348 3.050
O 3.321 2.631 3.107
Cl 0.997 3.785 2.551
H -0.550 -0.920 1.645
H 1.026 -0.815 0.827
H -1.335 1.069 0.388
H 0.237 1.199 -0.403
H -2.956 -0.590 -0.342
H -3.663 -2.237 -2.037
H -2.044 -3.058 -3.720
H 0.287 -2.223 -3.691
H 0.989 -0.576 -1.992
H 1.621 2.069 4.030
H 3.677 2.473 2.221

Rotational constants (GHz): 1.743, 0.226, 0.215

O=C(OCCc1ccccc1)[C@@H](O)S, C10H12O3S:

26
C10H12O3S
O -1.697 -1.715 -2.257
C -1.481 -1.676 -1.070
O -0.390 -1.184 -0.503
C 0.625 -0.723 -1.417
C 1.793 -0.240 -0.583
C 1.445 0.951 0.269
C 0.987 0.786 1.575
C 0.633 1.888 2.347
C 0.731 3.171 1.819
C 1.187 3.346 0.517
C 1.542 2.242 -0.250
C -2.467 -2.229 -0.061
O -3.750 -2.201 -0.589
S -1.894 -3.895 0.432
H 0.207 0.075 -2.029
H 0.906 -1.551 -2.066
H 2.145 -1.063 0.040
H 2.599 0.018 -1.271
H 0.906 -0.211 1.987
H 0.282 1.744 3.359
H 0.458 4.027 2.419
H 1.272 4.340 0.102
H 1.904 2.384 -1.261
H -2.437 -1.647 0.857
H -3.650 -2.258 -1.548
H -1.855 -4.380 -0.816

Rotational constants (GHz): 1.148, 0.281, 0.267

O=C(OCCc1ccccc1)[C@@H](O)[N+](=O)[O-], C10H11NO5:

27
C10H11NO5
O 0.626 1.030 1.787
C 0.237 1.683 0.856
O -0.992 1.752 0.373
C -1.986 0.883 0.967
C -2.274 -0.274 0.027
C -1.069 -1.150 -0.183
C -0.721 -2.113 0.764
C 0.430 -2.874 0.609
C 1.253 -2.676 -0.496
C 0.912 -1.723 -1.448
C -0.247 -0.967 -1.293
C 1.203 2.592 0.090
O 2.332 2.815 0.807
N 1.522 1.862 -1.228
O 0.762 2.075 -2.158
O 2.479 1.117 -1.229
H -2.862 1.511 1.104
H -1.618 0.537 1.930
H -2.622 0.125 -0.926
H -3.093 -0.849 0.463
H -1.353 -2.263 1.631
H 0.689 -3.616 1.351
H 2.154 -3.261 -0.613
H 1.549 -1.556 -2.305
H -0.506 -0.223 -2.035
H 0.734 3.517 -0.226
H 2.463 2.048 1.381

Rotational constants (GHz): 0.756, 0.475, 0.393